**Calculated conformers (gas phase, atoms numbered as in the SMILES, hydrogens last, ±0.004 eV)**

**CO[C@@H]1C=C1c1ccc(F)cc1**

| conformer | shape | energy above the lowest (eV) |
| --- | --- | --- |
| 1 | C1-O2-C3-C4 -89°; C4-C5-C6-C7 5° | 0.000 |
| 2 | C1-O2-C3-C4 153°; C4-C5-C6-C7 -3° | 0.017 |

**CN1CCO[C@@H]([N+](=O)[O-])C1**

| conformer | shape | energy above the lowest (eV) |
| --- | --- | --- |
| 1 | O5-C6-N7-O8 3°; C1 on N2 equatorial; N7 on C6 axial | 0.000 |
| 2 | O5-C6-N7-O8 17°; C1 on N2 equatorial; N7 on C6 equatorial | 0.134 |
| 3 | O5-C6-N7-O8 4°; C1 on N2 axial; N7 on C6 axial | 0.143 |
| 4 | O5-C6-N7-O8 24°; C1 on N2 axial; N7 on C6 equatorial | 0.278 |

**C#C[C@@H](C)CCO**

| conformer | shape | energy above the lowest (eV) |
| --- | --- | --- |
| 1 | C2-C3-C5-C6 62°; C3-C5-C6-O7 64°; C5-C6-O7-H17 -173° | 0.000 |
| 2 | C2-C3-C5-C6 52°; C3-C5-C6-O7 56°; C5-C6-O7-H17 -82° | 0.008 |

17
C#C[C@@H](C)CCO conformer 1, 0.000 eV
C -0.89 -2.15 -1.30
C -0.18 -1.31 -0.80
C 0.66 -0.26 -0.21
C 1.79 0.12 -1.17
C -0.19 0.96 0.15
C -1.24 0.68 1.19
O -0.57 0.32 2.39
H -1.50 -2.90 -1.74
H 1.08 -0.66 0.71
H 2.40 -0.75 -1.42
H 2.43 0.87 -0.71
H 1.38 0.53 -2.09
H 0.48 1.74 0.52
H -0.67 1.35 -0.75
H -1.86 1.57 1.35
H -1.89 -0.13 0.85
H -1.22 0.02 3.03

17
C#C[C@@H](C)CCO conformer 2, 0.008 eV
C 2.14 -1.41 0.07
C 1.05 -0.96 0.28
C -0.28 -0.39 0.53
C -0.54 -0.25 2.03
C -0.45 0.96 -0.18
C -0.12 0.92 -1.66
O -0.88 -0.05 -2.36
H 3.11 -1.82 -0.11
H -1.02 -1.08 0.11
H -0.47 -1.22 2.53
H 0.18 0.42 2.48
H -1.54 0.15 2.20
H -1.48 1.28 -0.05
H 0.19 1.70 0.30
H 0.95 0.74 -1.80
H -0.36 1.88 -2.12
H -0.46 -0.90 -2.24

**O=Cc1c(F)nnn1C(=O)OCNC(=O)c1oncc1/C=N/O**

| conformer | shape | energy above the lowest (eV) |
| --- | --- | --- |
| 1 | O1-C2-C3-C4 162°; N7-N8-C9-O10 156°; N8-C9-O11-C12 178°; C9-O11-C12-N13 74°; O11-C12-N13-C14 102°; hydrogen bond N13-H···N22 1.88 Å; hydrogen bond O23-H···O1 1.95 Å | 0.000 |
| 2 | O1-C2-C3-C4 -2°; N7-N8-C9-O10 176°; N8-C9-O11-C12 180°; C9-O11-C12-N13 69°; O11-C12-N13-C14 90° | 0.014 |
| 3 | O1-C2-C3-C4 4°; N7-N8-C9-O10 -175°; N8-C9-O11-C12 -176°; C9-O11-C12-N13 76°; O11-C12-N13-C14 -117° | 0.109 |
| 4 | O1-C2-C3-C4 -154°; N7-N8-C9-O10 -141°; N8-C9-O11-C12 -174°; C9-O11-C12-N13 162°; O11-C12-N13-C14 -84° | 0.169 |
| 5 | O1-C2-C3-C4 -4°; N7-N8-C9-O10 177°; N8-C9-O11-C12 -173°; C9-O11-C12-N13 131°; O11-C12-N13-C14 -77°; hydrogen bond N13-H···N22 1.89 Å | 0.206 |